**Computed vibrations (gas phase, harmonic)**

CN(c1ncnnc1[C@@H](N)C(F)F)C(C)(C)C, C10H17F2N5

Vibrational wavenumbers, cm⁻¹: 28, 43, 59, 65, 79, 106, 146, 183, 214, 231, 247, 268, 274, 302, 303, 317, 332, 351, 355, 366, 399, 412, 431, 442, 482, 542, 568, 580, 602, 635, 661, 733, 806, 851, 875, 885, 933, 940, 954, 962, 974, 1045, 1050, 1064, 1086, 1106, 1110, 1129, 1152, 1153, 1168, 1174, 1197, 1243, 1250, 1261, 1286, 1314, 1341, 1383, 1387, 1403, 1410, 1418, 1427, 1438, 1453, 1474, 1486, 1490, 1494, 1499, 1512, 1519, 1523, 1532, 1554, 1586, 1654, 3036, 3038, 3040, 3044, 3096, 3111, 3112, 3112, 3116, 3120, 3123, 3126, 3139, 3147, 3202, 3500, 3593
Zero-point energy: 176.4 kcal/mol
Entropy at 298.15 K (vibrations below 60 cm^-1 counted as 60): 553.6 J/(mol K)
Rotational constants (GHz): 0.601, 0.399, 0.323

OCCc1ccc[nH]1, C6H9NO

Vibrational wavenumbers, cm⁻¹: 63, 151, 152, 265, 300, 337, 477, 565, 628, 647, 692, 725, 800, 870, 873, 901, 940, 987, 1046, 1063, 1100, 1113, 1141, 1187, 1257, 1259, 1292, 1325, 1380, 1443, 1455, 1467, 1480, 1515, 1526, 1621, 3019, 3034, 3068, 3101, 3242, 3256, 3275, 3664, 3862
Zero-point energy: 90.9 kcal/mol
Entropy at 298.15 K (vibrations below 60 cm^-1 counted as 60): 360.5 J/(mol K)
Rotational constants (GHz): 4.858, 1.415, 1.155

CC(=O)NCNc1cc(NC(=O)CC(=O)O)ncn1, C10H13N5O4

Vibrational wavenumbers, cm⁻¹: 12, 23, 30, 34, 50, 56, 66, 89, 93, 127, 160, 187, 223, 250, 302, 310, 350, 384, 415, 453, 474, 486, 491, 508, 554, 570, 606, 619, 642, 658, 685, 702, 726, 748, 782, 798, 833, 880, 888, 920, 964, 978, 995, 1000, 1008, 1010, 1060, 1077, 1095, 1144, 1166, 1211, 1230, 1250, 1268, 1282, 1305, 1316, 1347, 1369, 1404, 1414, 1418, 1446, 1447, 1469, 1481, 1492, 1493, 1538, 1546, 1576, 1622, 1658, 1742, 1755, 1808, 3059, 3060, 3117, 3142, 3143, 3152, 3176, 3181, 3251, 3511, 3625, 3645, 3763
Zero-point energy: 156.4 kcal/mol
Entropy at 298.15 K (vibrations below 60 cm^-1 counted as 60): 595.3 J/(mol K)
Rotational constants (GHz): 0.830, 0.142, 0.136

FC(F)(F)c1cccc2ccncc12, C10H6F3N

Vibrational wavenumbers, cm⁻¹: 60, 94, 161, 167, 194, 318, 328, 328, 423, 432, 472, 523, 525, 526, 606, 607, 676, 692, 754, 766, 810, 822, 853, 865, 942, 950, 993, 995, 1003, 1061, 1083, 1160, 1178, 1180, 1210, 1224, 1251, 1295, 1338, 1363, 1411, 1439, 1480, 1484, 1535, 1632, 1633, 1673, 3183, 3186, 3197, 3201, 3206, 3225
Zero-point energy: 88.2 kcal/mol
Entropy at 298.15 K (vibrations below 60 cm^-1 counted as 60): 419.5 J/(mol K)
Rotational constants (GHz): 1.165, 0.610, 0.430

C[S@@](=O)[C@@H]1C(=O)OC[C@@H]1c1ccccc1, C11H12O3S

Vibrational wavenumbers, cm⁻¹: 42, 72, 74, 89, 149, 174, 185, 211, 247, 252, 299, 310, 365, 402, 414, 476, 534, 560, 625, 644, 663, 697, 709, 715, 766, 783, 854, 864, 903, 939, 956, 961, 989, 994, 1011, 1020, 1040, 1054, 1070, 1090, 1108, 1122, 1175, 1186, 1194, 1209, 1219, 1237, 1276, 1311, 1337, 1344, 1356, 1379, 1421, 1455, 1467, 1490, 1520, 1537, 1632, 1654, 1830, 3043, 3048, 3097, 3109, 3152, 3159, 3168, 3170, 3185, 3193, 3201, 3210
Zero-point energy: 133.5 kcal/mol
Entropy at 298.15 K (vibrations below 60 cm^-1 counted as 60): 483.4 J/(mol K)
Rotational constants (GHz): 1.040, 0.389, 0.342

C[S@@](=O)[C@H]1C(=O)OC[C@H]1c1ccccc1, C11H12O3S

Vibrational wavenumbers, cm⁻¹: 42, 62, 69, 87, 153, 168, 205, 220, 249, 250, 264, 344, 349, 398, 410, 497, 511, 560, 602, 625, 698, 709, 715, 749, 774, 794, 842, 861, 916, 937, 961, 964, 990, 992, 1005, 1009, 1019, 1050, 1071, 1084, 1100, 1115, 1163, 1176, 1208, 1212, 1217, 1233, 1249, 1292, 1324, 1332, 1359, 1390, 1400, 1464, 1470, 1490, 1526, 1536, 1632, 1654, 1834, 3039, 3045, 3068, 3111, 3147, 3152, 3168, 3179, 3186, 3193, 3201, 3210
Zero-point energy: 133.4 kcal/mol
Entropy at 298.15 K (vibrations below 60 cm^-1 counted as 60): 484.6 J/(mol K)
Rotational constants (GHz): 0.779, 0.495, 0.379